Computed bond dissociation enthalpy by substituent (isolated molecules, 298.15 K, ±0.6 kcal/mol)

| substituent | molecule | product | bond dissociation enthalpy (kcal/mol) |
| --- | --- | --- | --- |
| vinyl | C=CC(C)(C)COC(C)=O | C=C[C](C)COC(C)=O + [CH3] | 74.3 |
| phenyl | CC(=O)OCC(C)(C)c1ccccc1 | C[C](COC(C)=O)c1ccccc1 + [CH3] | 77.1 |
| ethynyl | C#CC(C)(C)COC(C)=O | C#C[C](C)COC(C)=O + [CH3] | 78.0 |
| dimethylamino | CC(=O)OCC(C)(C)N(C)C | C[C](COC(C)=O)N(C)C + [CH3] | 79.2 |
| carbamoyl | CC(=O)OCC(C)(C)C(N)=O | C[C](COC(C)=O)C(N)=O + [CH3] | 81.1 |
| cyano | CC(=O)OCC(C)(C)C#N | C[C](C#N)COC(C)=O + [CH3] | 81.8 |
| carboxy | CC(=O)OCC(C)(C)C(=O)O | C[C](COC(C)=O)C(=O)O + [CH3] | 81.8 |
| mercapto | CC(=O)OCC(C)(C)S | C[C](S)COC(C)=O + [CH3] | 82.8 |
| amino | CC(=O)OCC(C)(C)N | C[C](N)COC(C)=O + [CH3] | 82.9 |
| tert-butyl | CC(=O)OCC(C)(C)C(C)(C)C | C[C](COC(C)=O)C(C)(C)C + [CH3] | 83.6 |
| methoxy | COC(C)(C)COC(C)=O | CO[C](C)COC(C)=O + [CH3] | 85.3 |
| isopropyl | CC(=O)OCC(C)(C)C(C)C | C[C](COC(C)=O)C(C)C + [CH3] | 86.4 |
| nitro | CC(=O)OCC(C)(C)[N+](=O)[O-] | C[C](COC(C)=O)[N+](=O)[O-] + [CH3] | 86.8 |
| benzyl | CC(=O)OCC(C)(C)Cc1ccccc1 | C[C](COC(C)=O)Cc1ccccc1 + [CH3] | 87.5 |
| chloro | CC(=O)OCC(C)(C)Cl | C[C](Cl)COC(C)=O + [CH3] | 87.7 |
| aminomethyl | CC(=O)OCC(C)(C)CN | C[C](CN)COC(C)=O + [CH3] | 88.0 |
| acetoxy | CC(=O)OCC(C)(C)OC(C)=O | C[C](COC(C)=O)OC(C)=O + [CH3] | 88.0 |
| hydroxymethyl | CC(=O)OCC(C)(C)CO | C[C](CO)COC(C)=O + [CH3] | 88.3 |
| bromo | CC(=O)OCC(C)(C)Br | C[C](Br)COC(C)=O + [CH3] | 88.5 |
| trifluoromethyl | CC(=O)OCC(C)(C)C(F)(F)F | C[C](COC(C)=O)C(F)(F)F + [CH3] | 89.2 |

| substituent | molecule | product | bond dissociation enthalpy (kcal/mol) |
| --- | --- | --- | --- |
| acetyl | CC(=O)OC(COc1ccccc1)C(C)=O | CC(=O)[CH]OC(C)=O + [CH2]Oc1ccccc1 | 78.2 |
| methylthio | CSC(COc1ccccc1)OC(C)=O | CS[CH]OC(C)=O + [CH2]Oc1ccccc1 | 82.8 |
| isopropyl | CC(=O)OC(COc1ccccc1)C(C)C | CC(=O)O[CH]C(C)C + [CH2]Oc1ccccc1 | 86.9 |
| methyl | CC(=O)OC(C)COc1ccccc1 | C[CH]OC(C)=O + [CH2]Oc1ccccc1 | 87.0 |
| H | CC(=O)OCCOc1ccccc1 | [CH2]OC(C)=O + [CH2]Oc1ccccc1 | 87.1 |
| methoxymethyl | COCC(COc1ccccc1)OC(C)=O | COC[CH]OC(C)=O + [CH2]Oc1ccccc1 | 87.2 |
| bromo | CC(=O)OC(Br)COc1ccccc1 | CC(=O)O[CH]Br + [CH2]Oc1ccccc1 | 88.7 |
| fluoro | CC(=O)OC(F)COc1ccccc1 | CC(=O)O[CH]F + [CH2]Oc1ccccc1 | 91.2 |

| substituent | molecule | product | bond dissociation enthalpy (kcal/mol) |
| --- | --- | --- | --- |
| acetamido | C#Cc1cccc(NCNC(C)=O)c1 | C#Cc1cc[c]c(NCNC(C)=O)c1 + [H] | 111.9 |
| hydroxy | C#Cc1cccc(NCO)c1 | C#Cc1cc[c]c(NCO)c1 + [H] | 112.1 |
| trifluoromethyl | C#Cc1cccc(NCC(F)(F)F)c1 | C#Cc1cc[c]c(NCC(F)(F)F)c1 + [H] | 112.4 |
| amino | C#Cc1cccc(NCN)c1 | C#Cc1cc[c]c(NCN)c1 + [H] | 112.4 |
| methylsulfonyl | C#Cc1cccc(NCS(C)(=O)=O)c1 | C#Cc1cc[c]c(NCS(C)(=O)=O)c1 + [H] | 112.5 |
| tert-butyl | C#Cc1cccc(NCC(C)(C)C)c1 | C#Cc1cc[c]c(NCC(C)(C)C)c1 + [H] | 112.6 |
| methylthio | C#Cc1cccc(NCSC)c1 | C#Cc1cc[c]c(NCSC)c1 + [H] | 112.6 |
| cyano | C#Cc1cccc(NCC#N)c1 | C#Cc1cc[c]c(NCC#N)c1 + [H] | 112.7 |
| isopropyl | C#Cc1cccc(NCC(C)C)c1 | C#Cc1cc[c]c(NCC(C)C)c1 + [H] | 112.7 |
| cyclopropyl | C#Cc1cccc(NCC2CC2)c1 | C#Cc1cc[c]c(NCC2CC2)c1 + [H] | 112.9 |
| acetoxy | C#Cc1cccc(NCOC(C)=O)c1 | C#Cc1cc[c]c(NCOC(C)=O)c1 + [H] | 112.9 |
| aminomethyl | C#Cc1cccc(NCCN)c1 | C#Cc1cc[c]c(NCCN)c1 + [H] | 113.0 |
| dimethylamino | C#Cc1cccc(NCN(C)C)c1 | C#Cc1cc[c]c(NCN(C)C)c1 + [H] | 113.1 |
| vinyl | C#Cc1cccc(NCC=C)c1 | C#Cc1cc[c]c(NCC=C)c1 + [H] | 113.1 |
| phenyl | C#Cc1cccc(NCc2ccccc2)c1 | C#Cc1cc[c]c(NCc2ccccc2)c1 + [H] | 113.1 |
| acetyl | C#Cc1cccc(NCC(C)=O)c1 | C#Cc1cc[c]c(NCC(C)=O)c1 + [H] | 113.1 |
| formyl | C#Cc1cccc(NCC=O)c1 | C#Cc1cc[c]c(NCC=O)c1 + [H] | 113.1 |
| fluoro | C#Cc1cccc(NCF)c1 | C#Cc1cc[c]c(NCF)c1 + [H] | 113.2 |
| bromo | C#Cc1cccc(NCBr)c1 | C#Cc1cc[c]c(NCBr)c1 + [H] | 113.2 |
| carboxy | C#Cc1cccc(NCC(=O)O)c1 | C#Cc1cc[c]c(NCC(=O)O)c1 + [H] | 113.2 |